Electron affinities of radicals (calculated, isolated molecules, 298.15 K, ±0.02 eV):

radical: anion | electron affinity (eV)
N#C[CH]N(CC#N)C(=O)O: N#C[CH-]N(CC#N)C(=O)O | 2.119
N#CCN(CC#N)C([O])=O: N#CCN(CC#N)C(=O)[O-] | 4.485